Calculated positions (Å), molecules relaxed and distorted. Atoms in the order of the SMILES, hydrogens last

**C=CC(C=C)C[C@H](C)C=C**

Relaxed:
C1: at (-1.096, -1.859, 2.855)
C2: at (-1.388, -1.109, 1.793)
C3: at (-0.436, -0.723, 0.691)
C4: at (0.975, -1.133, 0.979)
C5: at (1.668, -2.017, 0.263)
C6: at (-0.523, 0.791, 0.450)
C7: at (0.248, 1.280, -0.778)
C8: at (0.227, 2.807, -0.835)
C9: at (-0.328, 0.706, -2.036)
C10: at (0.331, -0.074, -2.892)
H11: at (-1.847, -2.080, 3.599)
H12: at (-0.110, -2.278, 3.001)
H13: at (-2.396, -0.719, 1.688)
H14: at (-0.759, -1.227, -0.226)
H15: at (1.444, -0.652, 1.833)
H16: at (2.690, -2.269, 0.512)
H17: at (1.227, -2.511, -0.593)
H18: at (-0.151, 1.310, 1.338)
H19: at (-1.575, 1.075, 0.342)
H20: at (1.285, 0.943, -0.695)
H21: at (0.805, 3.175, -1.681)
H22: at (0.642, 3.233, 0.079)
H23: at (-0.796, 3.172, -0.943)
H24: at (-1.363, 0.967, -2.244)
H25: at (-0.137, -0.448, -3.791)
H26: at (1.360, -0.354, -2.711)

5123 meV higher:
C1: at (-1.170, -1.795, 2.848)
C2: at (-1.442, -0.945, 1.841)
C3: at (-0.429, -0.664, 0.590)
C4: at (0.979, -1.151, 1.046)
C5: at (1.677, -1.979, 0.336)
C6: at (-0.495, 0.862, 0.482)
C7: at (0.170, 1.251, -0.864)
C8: at (0.154, 2.678, -0.820)
C9: at (-0.197, 0.704, -2.033)
C10: at (0.424, -0.016, -2.849)
H11: at (-1.783, -2.162, 3.704)
H12: at (-0.076, -2.346, 3.063)
H13: at (-2.359, -0.715, 1.863)
H14: at (-0.864, -1.240, -0.256)
H15: at (1.501, -0.681, 1.697)
H16: at (2.647, -2.259, 0.414)
H17: at (1.270, -2.603, -0.520)
H18: at (-0.264, 1.260, 1.299)
H19: at (-1.601, 1.095, 0.279)
H20: at (1.222, 0.946, -0.597)
H21: at (0.823, 3.278, -1.609)
H22: at (0.579, 3.071, 0.149)
H23: at (-0.788, 3.118, -0.925)
H24: at (-1.447, 0.832, -2.318)
H25: at (-0.122, -0.442, -3.809)
H26: at (1.340, -0.453, -2.601)

**CC(=O)N/C=N/OC(=O)COC(C)=O**

1168 meV higher:
C1: at (4.838, -1.258, 2.534)
C2: at (4.169, -0.599, 1.460)
O3: at (4.707, -0.020, 0.544)
N4: at (2.825, -0.793, 1.385)
C5: at (2.044, -0.261, 0.391)
N6: at (0.751, -0.538, 0.368)
O7: at (0.100, 0.072, -0.693)
C8: at (-1.186, -0.183, -0.767)
O9: at (-1.808, -0.839, -0.065)
C10: at (-1.684, 0.513, -2.002)
O11: at (-3.164, 0.434, -2.088)
C12: at (-3.732, 1.159, -1.212)
C13: at (-5.256, 0.997, -1.283)
O14: at (-3.234, 2.025, -0.490)
H15: at (4.539, -0.741, 3.463)
H16: at (5.915, -1.066, 2.503)
H17: at (4.654, -2.291, 2.719)
H18: at (2.376, -1.367, 2.099)
H19: at (2.512, 0.281, -0.342)
H20: at (-1.317, 0.103, -2.906)
H21: at (-1.381, 1.535, -1.990)
H22: at (-5.779, 1.786, -0.752)
H23: at (-5.327, -0.003, -0.707)
H24: at (-5.542, 0.906, -2.281)

Relaxed:
C1: at (4.853, -1.212, 2.607)
C2: at (4.163, -0.595, 1.422)
O3: at (4.726, 0.051, 0.567)
N4: at (2.799, -0.818, 1.384)
C5: at (2.004, -0.305, 0.386)
N6: at (0.756, -0.571, 0.406)
O7: at (0.161, 0.070, -0.708)
C8: at (-1.179, -0.149, -0.775)
O9: at (-1.832, -0.788, -0.013)
C10: at (-1.691, 0.549, -2.021)
O11: at (-3.098, 0.446, -2.097)
C12: at (-3.758, 1.236, -1.216)
C13: at (-5.226, 0.953, -1.241)
O14: at (-3.201, 2.037, -0.515)
H15: at (4.512, -0.736, 3.525)
H16: at (5.922, -1.069, 2.502)
H17: at (4.629, -2.275, 2.674)
H18: at (2.352, -1.367, 2.101)
H19: at (2.503, 0.299, -0.360)
H20: at (-1.295, 0.048, -2.901)
H21: at (-1.366, 1.587, -2.011)
H22: at (-5.756, 1.758, -0.744)
H23: at (-5.403, 0.019, -0.710)
H24: at (-5.575, 0.831, -2.263)